## Computed bond lengths and angles (isolated molecules, atoms numbered as in the SMILES, hydrogens last)

### c1ccc2c(c1)CS[C@H]1CCSCN[C@H]21

bond: length (Å)
C1:C2: 1.390
C2:C3: 1.387
C3:C4: 1.398
C4:C5: 1.402
C5:C6: 1.398
C5-C7: 1.510
C7-S8: 1.800
S8-C9: 1.811
C9-C10: 1.529
C10-C11: 1.526
C11-S12: 1.807
S12-C13: 1.821
C13-N14: 1.443
N14-C15: 1.457
C6:C1: 1.386
C15-C9: 1.536
C15-C4: 1.529

angle: value (degrees)
C2-C1-C6: 119.2
C1-C2-C3: 119.7
C2-C3-C4: 121.7
C3-C4-C5: 118.5
C3-C4-C15: 118.6
C5-C4-C15: 122.9
C4-C5-C6: 119.3
C4-C5-C7: 124.4
C6-C5-C7: 116.3
C5-C6-C1: 121.6
C5-C7-S8: 115.3
C7-S8-C9: 96.0
S8-C9-C10: 109.8
S8-C9-C15: 108.1

### c1ccc2c(c1)CS[C@H]1CCSCN[C@@H]21

bond: length (Å)
C1:C2: 1.389
C2:C3: 1.391
C3:C4: 1.390
C4:C5: 1.399
C5:C6: 1.392
C5-C7: 1.500
C7-S8: 1.831
S8-C9: 1.826
C9-C10: 1.530
C10-C11: 1.526
C11-S12: 1.809
S12-C13: 1.844
C13-N14: 1.435
N14-C15: 1.463
C6:C1: 1.391
C15-C9: 1.539
C15-C4: 1.508

angle: value (degrees)
C2-C1-C6: 119.8
C1-C2-C3: 119.7
C2-C3-C4: 120.8
C3-C4-C5: 119.5
C3-C4-C15: 121.2
C5-C4-C15: 119.2
C4-C5-C6: 119.5
C4-C5-C7: 120.0
C6-C5-C7: 120.4
C5-C6-C1: 120.7
C5-C7-S8: 114.6
C7-S8-C9: 102.1
S8-C9-C10: 108.1
S8-C9-C15: 110.3

### c1ccc2c(c1)NC[C@H]2Nc1ccns1

bond: length (Å)
C1:C2: 1.394
C2:C3: 1.394
C3:C4: 1.384
C4:C5: 1.395
C5:C6: 1.390
C5-N7: 1.398
N7-C8: 1.468
C8-C9: 1.543
C9-N10: 1.458
N10-C11: 1.374
C11:C12: 1.377
C12:C13: 1.412
C13:N14: 1.318
N14:S15: 1.655
C6:C1: 1.393
S15:C11: 1.724
C9-C4: 1.506

angle: value (degrees)
C2-C1-C6: 121.5
C1-C2-C3: 120.0
C2-C3-C4: 118.7
C3-C4-C5: 121.0
C3-C4-C9: 130.6
C5-C4-C9: 108.4
C4-C5-C6: 120.8
C4-C5-N7: 110.6
C6-C5-N7: 128.6
C5-C6-C1: 117.9
C5-N7-C8: 106.7
N7-C8-C9: 103.4
C8-C9-N10: 114.2
C8-C9-C4: 101.2

### c1ccc2c(c1)NC[C@H]2O[C@H]1CCC[C@H]2OC[C@H]3CCCC[C@]321

bond: length (Å)
C1:C2: 1.394
C2:C3: 1.394
C3:C4: 1.388
C4:C5: 1.397
C5:C6: 1.389
C5-N7: 1.405
N7-C8: 1.473
C8-C9: 1.528
C9-O10: 1.426
O10-C11: 1.423
C11-C12: 1.531
C12-C13: 1.534
C13-C14: 1.535
C14-C15: 1.506
C15-O16: 1.414
O16-C17: 1.435
C17-C18: 1.548
C18-C19: 1.525
C19-C20: 1.524
C20-C21: 1.522
C21-C22: 1.528
C22-C23: 1.538
C6:C1: 1.393
C23-C11: 1.523
C9-C4: 1.511
C23-C15: 1.532
C23-C18: 1.539

angle: value (degrees)
C2-C1-C6: 121.2
C1-C2-C3: 120.1
C2-C3-C4: 119.0
C3-C4-C5: 120.3
C3-C4-C9: 131.4
C5-C4-C9: 108.0
C4-C5-C6: 121.1
C4-C5-N7: 111.9
C6-C5-N7: 127.0
C5-C6-C1: 118.1
C5-N7-C8: 106.5
N7-C8-C9: 106.5
C8-C9-O10: 106.6
C8-C9-C4: 101.4